# Calculated heats of reaction (isolated molecules, 298.15 K, ±3 kJ/mol)

reaction: heat of reaction (kJ/mol) | Gibbs energy of reaction (kJ/mol)
- CC(=O)C1CCC(=O)O1 + CN → CN=C(C)C1CCC(=O)O1 + O: -8.6 | -3.9
- CC(=O)C1CCC(=O)O1 + C#N → CC(O)(C#N)C1CCC(=O)O1: -53.5 | -4.4
- CC(=O)C1CCC(=O)O1 + NO → CC(=NO)C1CCC(=O)O1 + O: -49.5 | -43.3
- CC(=O)C1CCC(=O)O1 + O → CC(O)(O)C1CCC(=O)O1: -38.5 | 13.4
- CC(=O)C1CCC(=O)O1 + ClCl → O=C1CCC(C(=O)CCl)O1 + Cl: -99.4 | -95.9
- CC(=O)C1CCC(=O)O1 + ClCl → CC(=O)C1OC(=O)CC1Cl + Cl: -117.1 | -113.2
- CC(=O)C1CCC(=O)O1 + [H][H] → CC(O)C1CCC(=O)O1: -75.0 | -35.6
- CC(=O)C1CCC(=O)O1 + CO → COC(C)(O)C1CCC(=O)O1: -47.1 | 9.4